Calculated reaction enthalpies from bond strengths (isolated molecules, 298.15 K, bond dissociation enthalpies in kcal/mol, from a machine-learned potential, ±0.5 kcal/mol)

CCc1cccc(F)n1 + OO → CC(O)c1cccc(F)n1 + O: ΔH -65.3 kcal/mol
  broken: C-H in CCc1cccc(F)n1 87.0, O-O in OO 50.1
  formed: C-O in CC(O)c1cccc(F)n1 83.8, H-O in O 118.6

CCc1cccc(O)n1 + Cl → CCc1cccc(Cl)n1 + O: ΔH 6.3 kcal/mol
  broken: C-O in CCc1cccc(O)n1 114.7, Cl-H in Cl 103.0
  formed: C-Cl in CCc1cccc(Cl)n1 92.8, O-H in O 118.6

CCc1cccc(OC(C)=O)n1 + Cl → CCc1nc(OC(C)=O)ccc1Cl + [H][H]: ΔH 16.2 kcal/mol
  broken: C-H in CCc1cccc(OC(C)=O)n1 113.9, Cl-H in Cl 103.0
  formed: C-Cl in CCc1nc(OC(C)=O)ccc1Cl 96.6, H-H in [H][H] 104.1

CCc1cccc(OC)n1 + OO → COc1cccc(CCO)n1 + O: ΔH -63.8 kcal/mol
  broken: C-H in CCc1cccc(OC)n1 101.9, O-O in OO 50.1
  formed: C-O in COc1cccc(CCO)n1 97.2, H-O in O 118.6

CCc1cccc(S)n1 + CCl → CCCc1cccc(S)n1 + Cl: ΔH -7.7 kcal/mol
  broken: C-H in CCc1cccc(S)n1 101.9, C-Cl in CCl 83.6
  formed: C-C in CCCc1cccc(S)n1 90.2, H-Cl in Cl 103.0

CCc1cccc(SC)n1 + OO → CSc1cccc(CCO)n1 + O: ΔH -63.9 kcal/mol
  broken: C-H in CCc1cccc(SC)n1 101.9, O-O in OO 50.1
  formed: C-O in CSc1cccc(CCO)n1 97.3, H-O in O 118.6

CN(C)c1cccc(-c2ccccc2)n1 + [H][H] → c1ccc(-c2ccccn2)cc1 + CNC: ΔH -0.7 kcal/mol
  broken: C-N in CN(C)c1cccc(-c2ccccc2)n1 95.8, H-H in [H][H] 104.1
  formed: C-H in c1ccc(-c2ccccn2)cc1 106.8, N-H in CNC 93.8